Computed conformers (gas phase, atoms numbered as in the SMILES, hydrogens last, ±0.4 kJ/mol):

C#CCCC(=O)OC(=O)C[Si](C)(C)C

conformer: shape | relative energy (kJ/mol)
- 1: C2-C3-C4-C5 -69°; C3-C4-C5-O6 -34°; C4-C5-O7-C8 38°; C5-O7-C8-O9 16°; O7-C8-C10-Si11 87° | 0.00
- 2: C2-C3-C4-C5 179°; C3-C4-C5-O6 18°; C4-C5-O7-C8 -38°; C5-O7-C8-O9 -15°; O7-C8-C10-Si11 -90° | 1.35
- 3: C2-C3-C4-C5 179°; C3-C4-C5-O6 2°; C4-C5-O7-C8 -153°; C5-O7-C8-O9 28°; O7-C8-C10-Si11 -89° | 1.77
- 4: C2-C3-C4-C5 56°; C3-C4-C5-O6 -132°; C4-C5-O7-C8 -168°; C5-O7-C8-O9 -155°; O7-C8-C10-Si11 -104° | 1.95
- 5: C2-C3-C4-C5 55°; C3-C4-C5-O6 -144°; C4-C5-O7-C8 -155°; C5-O7-C8-O9 24°; O7-C8-C10-Si11 -91° | 3.24

C#CCCC(=O)OC(=O)Cc1ccc(Cl)cc1

- 1: C2-C3-C4-C5 178°; C3-C4-C5-O6 -121°; C4-C5-O7-C8 -165°; C5-O7-C8-O9 -141°; O7-C8-C10-C11 39° | 0.00
- 2: C2-C3-C4-C5 70°; C3-C4-C5-O6 16°; C4-C5-O7-C8 -158°; C5-O7-C8-O9 -142°; O7-C8-C10-C11 38° | 1.88
- 3: C2-C3-C4-C5 -180°; C3-C4-C5-O6 -3°; C4-C5-O7-C8 165°; C5-O7-C8-O9 -45°; O7-C8-C10-C11 -67° | 4.83
- 4: C2-C3-C4-C5 -60°; C3-C4-C5-O6 136°; C4-C5-O7-C8 -165°; C5-O7-C8-O9 -139°; O7-C8-C10-C11 41° | 5.20
- 5: C2-C3-C4-C5 55°; C3-C4-C5-O6 -132°; C4-C5-O7-C8 -173°; C5-O7-C8-O9 -123°; O7-C8-C10-C11 -147° | 6.20

C#CCCC(=O)OC(=O)Cc1ccc(OC)cc1

- 1: C2-C3-C4-C5 171°; C3-C4-C5-O6 2°; C4-C5-O7-C8 146°; C5-O7-C8-O9 145°; O7-C8-C10-C11 -34° | 0.00
- 2: C2-C3-C4-C5 -71°; C3-C4-C5-O6 -16°; C4-C5-O7-C8 154°; C5-O7-C8-O9 143°; O7-C8-C10-C11 -36° | 4.89
- 3: C2-C3-C4-C5 -180°; C3-C4-C5-O6 14°; C4-C5-O7-C8 -39°; C5-O7-C8-O9 -21°; O7-C8-C10-C11 -75° | 8.04
- 4: C2-C3-C4-C5 -180°; C3-C4-C5-O6 148°; C4-C5-O7-C8 -154°; C5-O7-C8-O9 -141°; O7-C8-C10-C11 33° | 8.45
- 5: C2-C3-C4-C5 71°; C3-C4-C5-O6 54°; C4-C5-O7-C8 -40°; C5-O7-C8-O9 -19°; O7-C8-C10-C11 -66° | 9.73